# Geometry and vibrations (computed, isolated molecules, Å, at the energy minimum)

## C/N=C(\C[Si](C)(C)C)C(F)F, C7H15F2NSi

Harmonic vibrations (cm^-1): 29, 50, 69, 92, 116, 144, 152, 165, 170, 177, 184, 212, 218, 241, 296, 331, 365, 398, 555, 578, 632, 660, 679, 701, 704, 726, 733, 787, 822, 863, 875, 878, 883, 1016, 1067, 1099, 1128, 1140, 1165, 1179, 1290, 1291, 1298, 1316, 1378, 1397, 1432, 1457, 1460, 1461, 1464, 1470, 1473, 1478, 1495, 1518, 1716, 3017, 3024, 3030, 3032, 3050, 3081, 3106, 3107, 3109, 3111, 3112, 3123, 3125, 3139, 3146
Zero-point energy: 5.764 eV
Entropy at 298.15 K (vibrations below 60 cm^-1 counted as 60): 513.9 J/(mol K)
Rotational constants (GHz): 1.125, 0.729, 0.556

26
C/N=C(\C[Si](C)(C)C)C(F)F C7H15F2NSi
C 1.886 1.513 1.561
N 1.342 2.116 0.355
C 0.959 1.336 -0.576
C 0.959 -0.155 -0.597
Si -0.645 -0.959 0.058
C -0.133 -2.366 1.175
C -1.624 -1.618 -1.384
C -1.663 0.280 1.010
C 0.419 2.034 -1.795
F -0.854 1.607 -2.046
F 1.153 1.704 -2.890
H 1.241 0.728 1.962
H 2.009 2.283 2.316
H 2.864 1.073 1.356
H 1.099 -0.499 -1.624
H 1.794 -0.535 -0.006
H 0.500 -3.079 0.644
H -1.004 -2.909 1.546
H 0.426 -2.003 2.039
H -1.053 -2.364 -1.938
H -2.546 -2.090 -1.041
H -1.889 -0.816 -2.073
H -1.115 0.714 1.847
H -2.555 -0.204 1.412
H -1.987 1.096 0.364
H 0.416 3.114 -1.676

## C/N=C(/C[Si](C)(C)C)c1ccc(F)cc1, C12H18FNSi

Harmonic vibrations (cm^-1): 23, 36, 59, 66, 106, 137, 142, 156, 160, 160, 178, 196, 215, 216, 221, 249, 284, 317, 389, 410, 423, 443, 517, 560, 614, 635, 653, 664, 676, 692, 704, 718, 727, 749, 789, 820, 835, 839, 858, 866, 874, 879, 964, 982, 996, 1034, 1079, 1111, 1120, 1157, 1171, 1178, 1196, 1268, 1288, 1289, 1296, 1297, 1317, 1325, 1434, 1437, 1441, 1456, 1457, 1460, 1468, 1471, 1476, 1494, 1512, 1548, 1635, 1655, 1693, 3017, 3025, 3027, 3027, 3030, 3089, 3098, 3105, 3108, 3108, 3110, 3113, 3114, 3115, 3188, 3189, 3216, 3217
Zero-point energy: 7.368 eV
Entropy at 298.15 K (vibrations below 60 cm^-1 counted as 60): 564.0 J/(mol K)
Rotational constants (GHz): 0.760, 0.349, 0.288

33
C/N=C(/C[Si](C)(C)C)c1ccc(F)cc1 C12H18FNSi
C 2.538 -1.384 -1.835
N 1.555 -0.324 -1.962
C 1.045 0.223 -0.927
C 0.040 1.318 -1.119
Si -1.743 0.780 -0.782
C -2.039 -0.870 -1.602
C -2.865 2.081 -1.516
C -2.058 0.656 1.056
C 1.308 -0.177 0.491
C 1.727 0.767 1.429
C 1.924 0.417 2.759
C 1.674 -0.888 3.141
F 1.850 -1.232 4.426
C 1.248 -1.851 2.245
C 1.073 -1.486 0.915
H 2.077 -2.335 -2.107
H 2.980 -1.480 -0.841
H 3.330 -1.196 -2.558
H 0.106 1.665 -2.151
H 0.258 2.163 -0.458
H -3.088 -1.160 -1.529
H -1.766 -0.835 -2.658
H -1.442 -1.655 -1.135
H -2.664 3.062 -1.084
H -2.726 2.156 -2.595
H -3.914 1.845 -1.330
H -1.428 -0.100 1.525
H -1.860 1.608 1.552
H -3.100 0.392 1.248
H 1.908 1.787 1.119
H 2.256 1.136 3.493
H 1.060 -2.858 2.588
H 0.736 -2.225 0.202